**Conformers (computed, isolated molecules, atoms numbered as in the SMILES, hydrogens last, from a machine-learned potential, ±0.004 eV)**

**C[Si](C)(C)[C@]1([N+](=O)[O-])CCCCC[C@@H]1C#N**

| conformer | shape | relative energy (eV) |
| --- | --- | --- |
| 1 | C1-Si2-C5-N6 36°; Si2-C5-N6-O7 -102° | 0.000 |
| 2 | C1-Si2-C5-N6 36°; Si2-C5-N6-O7 -93° | 0.019 |
| 3 | C1-Si2-C5-N6 38°; Si2-C5-N6-O7 -94° | 0.050 |
| 4 | C1-Si2-C5-N6 -158°; Si2-C5-N6-O7 -65° | 0.062 |
| 5 | C1-Si2-C5-N6 -32°; Si2-C5-N6-O7 -60° | 0.173 |

**C[C@H]1C[C@H]1NCc1cncn1C(C)(C)C**

| conformer | shape | relative energy (eV) |
| --- | --- | --- |
| 1 | C3-C4-N5-C6 169°; C4-N5-C6-C7 166°; N5-C6-C7-C8 -110°; C10-N11-C12-C13 -23° | 0.000 |
| 2 | C3-C4-N5-C6 -85°; C4-N5-C6-C7 -171°; N5-C6-C7-C8 92°; C10-N11-C12-C13 109° | 0.007 |
| 3 | C3-C4-N5-C6 161°; C4-N5-C6-C7 159°; N5-C6-C7-C8 -91°; C10-N11-C12-C13 126° | 0.015 |
| 4 | C3-C4-N5-C6 157°; C4-N5-C6-C7 63°; N5-C6-C7-C8 -89°; C10-N11-C12-C13 134° | 0.050 |

**C=C(C=O)/C=C/c1ccncc1**

| conformer | shape | relative energy (eV) |
| --- | --- | --- |
| 1 | C1-C2-C3-O4 -180°; C1-C2-C5-C6 180°; C5-C6-C7-C8 -169° | 0.000 |
| 2 | C1-C2-C3-O4 -175°; C1-C2-C5-C6 -22°; C5-C6-C7-C8 176° | 0.036 |
| 3 | C1-C2-C3-O4 -13°; C1-C2-C5-C6 169°; C5-C6-C7-C8 -12° | 0.125 |
| 4 | C1-C2-C3-O4 0°; C1-C2-C5-C6 -180°; C5-C6-C7-C8 0° | 0.127 |

**C=C(C=O)/C=C\c1ccncc1**

| conformer | shape | relative energy (eV) |
| --- | --- | --- |
| 1 | C1-C2-C3-O4 -176°; C1-C2-C5-C6 -37°; C5-C6-C7-C8 -50° | 0.000 |
| 2 | C1-C2-C3-O4 -177°; C1-C2-C5-C6 -40°; C5-C6-C7-C8 138° | 0.001 |
| 3 | C1-C2-C3-O4 18°; C1-C2-C5-C6 -150°; C5-C6-C7-C8 -145° | 0.047 |
| 4 | C1-C2-C3-O4 -10°; C1-C2-C5-C6 40°; C5-C6-C7-C8 46° | 0.123 |

**CN(/C=C\C(F)(F)F)CF**

| conformer | shape | relative energy (eV) |
| --- | --- | --- |
| 1 | C1-N2-C3-C4 -8°; C3-C4-C5-F6 174°; C1-N2-C9-F10 -74° | 0.000 |
| 2 | C1-N2-C3-C4 172°; C3-C4-C5-F6 -36°; C1-N2-C9-F10 62° | 0.103 |

**N#CCOC(=O)OCc1ccc([N+](=O)[O-])cc1**

| conformer | shape | relative energy (eV) |
| --- | --- | --- |
| 1 | C2-C3-O4-C5 -77°; C3-O4-C5-O6 -2°; O4-C5-O7-C8 178°; C5-O7-C8-C9 -81°; O7-C8-C9-C10 103° | 0.000 |
| 2 | C2-C3-O4-C5 -78°; C3-O4-C5-O6 -2°; O4-C5-O7-C8 176°; C5-O7-C8-C9 -79°; O7-C8-C9-C10 108° | 0.000 |
| 3 | C2-C3-O4-C5 75°; C3-O4-C5-O6 2°; O4-C5-O7-C8 177°; C5-O7-C8-C9 -83°; O7-C8-C9-C10 98° | 0.005 |
| 4 | C2-C3-O4-C5 -177°; C3-O4-C5-O6 0°; O4-C5-O7-C8 -176°; C5-O7-C8-C9 79°; O7-C8-C9-C10 -109° | 0.023 |
| 5 | C2-C3-O4-C5 -78°; C3-O4-C5-O6 -2°; O4-C5-O7-C8 -180°; C5-O7-C8-C9 -179°; O7-C8-C9-C10 -42° | 0.040 |